Calculated bonds broken and formed (gas phase, 298.15 K, bond dissociation enthalpies in kcal/mol, from a machine-learned potential, ±0.5 kcal/mol)

CC(N)c1cnon1 + F -> CF + NCc1cnon1; broken C-C in CC(N)c1cnon1 74.8, F-H in F 136.3; formed C-F in CF 110.3, C-H in NCc1cnon1 83.5; ΔH 211.1 - 193.8 = 17.3 kcal/mol